## Enthalpies of homolysis of C(=C(C1CCC1)C1CC1)C1CO1, calculated (gas phase, 298.15 K, machine-learned potential, ±0.02 eV)

| bond | radicals formed | enthalpy of homolysis (eV) |
| --- | --- | --- |
| C-H | [C](=C(C1CCC1)C1CC1)C1CO1 + [H] | 4.740 |
| C-H | [CH]1CC1C(=CC1CO1)C1CCC1 + [H] | 4.702 |
| C-C | [CH]=C(C1CCC1)C1CC1 + [CH]1CO1 | 4.652 |
| C-C | [C](=CC1CO1)C1CCC1 + [CH]1CC1 | 4.609 |
| C-H | [CH]1OC1C=C(C1CCC1)C1CC1 + [H] | 4.460 |
| C-H | [CH]1CC(C(=CC2CO2)C2CC2)C1 + [H] | 4.366 |
| C-H | [CH]1CCC1C(=CC1CO1)C1CC1 + [H] | 4.363 |
| C-C | [C](=CC1CO1)C1CC1 + [CH]1CCC1 | 4.229 |
| C-H | C(=C([C]1CC1)C1CCC1)C1CO1 + [H] | 4.084 |
| C-H | C([C]1CO1)=C(C1CCC1)C1CC1 + [H] | 4.019 |
| C-H | C(=C([C]1CCC1)C1CC1)C1CO1 + [H] | 3.631 |